Calculated conformers of O=[N+]([O-])Cc1cc(/C=N\O)c[nH]1 (gas phase, atoms numbered as in the SMILES, hydrogens last, machine-learned potential, ±0.1 kcal/mol)

conformer: shape | relative energy (kcal/mol)
- 1: O1-N2-C4-C5 116°; N2-C4-C5-C6 -122°; C6-C7-C8-N9 179°; C8-N9-O10-H17 -180° | 0.00
- 2: O1-N2-C4-C5 62°; N2-C4-C5-C6 123°; C6-C7-C8-N9 2°; C8-N9-O10-H17 -180° | 0.65